**Reaction energies, computed (isolated molecules, 298.15 K, ±0.4 to 0.9 kcal/mol)**

{"reaction": "CC(=O)OOCCCO + ClCl ⇌ CC(=O)OOCCC(O)Cl + Cl", "type": "chlorination of a saturated carbon", "reaction_enthalpy_kcal_per_mol": -33.8, "delta_g_kcal_per_mol": -32.7}
{"reaction": "CC(=O)OOCCCO ⇌ CC(=O)OOCCC=O + [H][H]", "type": "loss of hydrogen from the alcohol", "reaction_enthalpy_kcal_per_mol": 19.9, "delta_g_kcal_per_mol": 11.1}
{"reaction": "CC(=O)OOCCCO ⇌ C=CCOOC(C)=O + O", "type": "loss of water", "reaction_enthalpy_kcal_per_mol": 12.4, "delta_g_kcal_per_mol": 0.4}
{"reaction": "CC(=O)OOCCCO + [H][H] ⇌ CC(=O)O + OCCCO", "type": "reduction of the peroxide with hydrogen", "reaction_enthalpy_kcal_per_mol": -71.9, "delta_g_kcal_per_mol": -76.0}
{"reaction": "CC(=O)OOCCCO + C ⇌ CCCOOC(C)=O + CO", "type": "exchange of groups with methane", "reaction_enthalpy_kcal_per_mol": 8.9, "delta_g_kcal_per_mol": 5.8}
{"reaction": "CC(=O)OOCCCO + ClCl ⇌ CC(=O)OOCC(Cl)CO + Cl", "type": "chlorination of a saturated carbon", "reaction_enthalpy_kcal_per_mol": -29.1, "delta_g_kcal_per_mol": -28.4}
{"reaction": "CC(=O)OOCCCO + C ⇌ CC + O=COOCCCO", "type": "exchange of groups with methane", "reaction_enthalpy_kcal_per_mol": 10.7, "delta_g_kcal_per_mol": 10.5}
{"reaction": "CCCC#CBr + ClCl ⇌ CC(Cl)CC#CBr + Cl", "type": "chlorination of a saturated carbon", "reaction_enthalpy_kcal_per_mol": -31.1, "delta_g_kcal_per_mol": -30.5}
{"reaction": "CCCC#CBr + [H][H] ⇌ CCCC=CBr", "type": "hydrogenation of the C#C bond to C=C", "reaction_enthalpy_kcal_per_mol": -47.3, "delta_g_kcal_per_mol": -37.9}
{"reaction": "CCCC#CBr + C ⇌ C#CBr + CCCC", "type": "exchange of groups with methane", "reaction_enthalpy_kcal_per_mol": 7.7, "delta_g_kcal_per_mol": 7.7}
{"reaction": "CCCC#CBr + Cl ⇌ CCCC#CCl + Br", "type": "exchange of bromine for chlorine", "reaction_enthalpy_kcal_per_mol": 1.8, "delta_g_kcal_per_mol": 1.8}
{"reaction": "CCCC#CBr + ClCl ⇌ CCC(Cl)C#CBr + Cl", "type": "chlorination of a saturated carbon", "reaction_enthalpy_kcal_per_mol": -27.1, "delta_g_kcal_per_mol": -26.7}
{"reaction": "CCCC#CBr + C ⇌ CC#CBr + CCC", "type": "exchange of groups with methane", "reaction_enthalpy_kcal_per_mol": 2.6, "delta_g_kcal_per_mol": 1.8}
{"reaction": "C#Cc1cocc1C(F)(F)F + C ⇌ C#C + Cc1cocc1C(F)(F)F", "type": "exchange of groups with methane", "reaction_enthalpy_kcal_per_mol": 5.5, "delta_g_kcal_per_mol": 5.3}
{"reaction": "C#Cc1cocc1C(F)(F)F + O[N+](=O)[O-] ⇌ C#Cc1coc([N+](=O)[O-])c1C(F)(F)F + O", "type": "nitration of the aromatic ring with nitric acid", "reaction_enthalpy_kcal_per_mol": -17.4, "delta_g_kcal_per_mol": -15.7}
{"reaction": "C#Cc1cocc1C(F)(F)F + O[N+](=O)[O-] ⇌ C#Cc1c(C(F)(F)F)coc1[N+](=O)[O-] + O", "type": "nitration of the aromatic ring with nitric acid", "reaction_enthalpy_kcal_per_mol": -20.8, "delta_g_kcal_per_mol": -19.5}
{"reaction": "C#Cc1cocc1C(F)(F)F + [H][H] ⇌ C=Cc1cocc1C(F)(F)F", "type": "hydrogenation of the C#C bond to C=C", "reaction_enthalpy_kcal_per_mol": -41.8, "delta_g_kcal_per_mol": -32.7}
{"reaction": "C#Cc1cocc1C(F)(F)F + C ⇌ C#Cc1cocc1C + FC(F)F", "type": "exchange of groups with methane", "reaction_enthalpy_kcal_per_mol": 2.6, "delta_g_kcal_per_mol": 0.6}
{"reaction": "C#Cc1cocc1C(F)(F)F + ClCl ⇌ C#Cc1coc(Cl)c1C(F)(F)F + Cl", "type": "chlorination of the aromatic ring", "reaction_enthalpy_kcal_per_mol": -23.2, "delta_g_kcal_per_mol": -22.6}
{"reaction": "C#Cc1cocc1C(F)(F)F + ClCl ⇌ C#Cc1c(C(F)(F)F)coc1Cl + Cl", "type": "chlorination of the aromatic ring", "reaction_enthalpy_kcal_per_mol": -25.7, "delta_g_kcal_per_mol": -25.3}
{"reaction": "O=C(O)CN=CCCc1ccccc1 + CN ⇌ CNC(=O)CN=CCCc1ccccc1 + O", "type": "condensation of the acid with methylamine", "reaction_enthalpy_kcal_per_mol": -8.1, "delta_g_kcal_per_mol": -8.0}
{"reaction": "O=C(O)CN=CCCc1ccccc1 + ClCl ⇌ O=C(O)CN=CCC(Cl)c1ccccc1 + Cl", "type": "chlorination of a saturated carbon", "reaction_enthalpy_kcal_per_mol": -28.4, "delta_g_kcal_per_mol": -28.4}
{"reaction": "O=C(O)CN=CCCc1ccccc1 + C ⇌ CC=NCC(=O)O + CCc1ccccc1", "type": "exchange of groups with methane", "reaction_enthalpy_kcal_per_mol": 3.5, "delta_g_kcal_per_mol": -0.1}
{"reaction": "O=C(O)CN=CCCc1ccccc1 + [H][H] ⇌ O=C(O)CNCCCc1ccccc1", "type": "hydrogenation of the C=N bond", "reaction_enthalpy_kcal_per_mol": -19.6, "delta_g_kcal_per_mol": -11.1}
{"reaction": "O=C(O)CN=CCCc1ccccc1 ⇌ CN=CCCc1ccccc1 + O=C=O", "type": "loss of carbon dioxide", "reaction_enthalpy_kcal_per_mol": -6.4, "delta_g_kcal_per_mol": -18.3}
{"reaction": "O=C(O)CN=CCCc1ccccc1 + O[N+](=O)[O-] ⇌ O=C(O)CN=CCCc1cccc([N+](=O)[O-])c1 + O", "type": "nitration of the aromatic ring with nitric acid", "reaction_enthalpy_kcal_per_mol": -30.5, "delta_g_kcal_per_mol": -28.8}
{"reaction": "O=C(O)CN=CCCc1ccccc1 + ClCl ⇌ O=C(O)CN=CC(Cl)Cc1ccccc1 + Cl", "type": "chlorination of a saturated carbon", "reaction_enthalpy_kcal_per_mol": -27.5, "delta_g_kcal_per_mol": -27.1}
{"reaction": "O=C(O)CN=CCCc1ccccc1 + O[N+](=O)[O-] ⇌ O=C(O)CN=CCCc1ccc([N+](=O)[O-])cc1 + O", "type": "nitration of the aromatic ring with nitric acid", "reaction_enthalpy_kcal_per_mol": -30.1, "delta_g_kcal_per_mol": -28.5}